Calculated enthalpies of homolysis (gas phase, 298.15 K, ±0.5 kcal/mol)

O=C1CCC(C(=O)O)CC1

{"bond": "C-C", "radicals_formed": "O=C1CC[CH]CC1 + O=[C]O", "enthalpy_of_homolysis_kcal_per_mol": 91.6}
{"bond": "C-O", "radicals_formed": "O=[C]C1CCC(=O)CC1 + [OH] (hydroxyl radical)", "enthalpy_of_homolysis_kcal_per_mol": 109.2}
{"bond": "C-H", "radicals_formed": "O=C1[CH]CC(C(=O)O)CC1 + [H] (hydrogen atom)", "enthalpy_of_homolysis_kcal_per_mol": 91.3}
{"bond": "C-H", "radicals_formed": "O=C1C[CH]C(C(=O)O)CC1 + [H] (hydrogen atom)", "enthalpy_of_homolysis_kcal_per_mol": 99.3}
{"bond": "C-H", "radicals_formed": "O=C1CC[C](C(=O)O)CC1 + [H] (hydrogen atom)", "enthalpy_of_homolysis_kcal_per_mol": 91.5}
{"bond": "O-H", "radicals_formed": "[O]C(=O)C1CCC(=O)CC1 + [H] (hydrogen atom)", "enthalpy_of_homolysis_kcal_per_mol": 109.4}

O=C1CCC(C(=O)O)CC1Br

{"bond": "C-C", "radicals_formed": "O=C1CC[CH]CC1Br + O=[C]O", "enthalpy_of_homolysis_kcal_per_mol": 91.8}
{"bond": "C-O", "radicals_formed": "O=[C]C1CCC(=O)C(Br)C1 + [OH] (hydroxyl radical)", "enthalpy_of_homolysis_kcal_per_mol": 109.7}
{"bond": "C-Br", "radicals_formed": "O=C1[CH]CC(C(=O)O)CC1 + [Br] (bromine atom)", "enthalpy_of_homolysis_kcal_per_mol": 61.3}
{"bond": "C-H", "radicals_formed": "O=C1[CH]CC(C(=O)O)CC1Br + [H] (hydrogen atom)", "enthalpy_of_homolysis_kcal_per_mol": 94.3}
{"bond": "C-H", "radicals_formed": "O=C1C[CH]C(C(=O)O)CC1Br + [H] (hydrogen atom)", "enthalpy_of_homolysis_kcal_per_mol": 99.5}
{"bond": "C-H", "radicals_formed": "O=C(O)[C]1CCC(=O)C(Br)C1 + [H] (hydrogen atom)", "enthalpy_of_homolysis_kcal_per_mol": 92.0}
{"bond": "O-H", "radicals_formed": "[O]C(=O)C1CCC(=O)C(Br)C1 + [H] (hydrogen atom)", "enthalpy_of_homolysis_kcal_per_mol": 110.3}
{"bond": "C-H", "radicals_formed": "O=C1CCC(C(=O)O)[CH]C1Br + [H] (hydrogen atom)", "enthalpy_of_homolysis_kcal_per_mol": 96.4}
{"bond": "C-H", "radicals_formed": "O=C1CCC(C(=O)O)C[C]1Br + [H] (hydrogen atom)", "enthalpy_of_homolysis_kcal_per_mol": 89.6}

O=C1CCC(C(=O)O)CC1Cl

{"bond": "C-C", "radicals_formed": "O=C1CC[CH]CC1Cl + O=[C]O", "enthalpy_of_homolysis_kcal_per_mol": 91.7}
{"bond": "C-O", "radicals_formed": "O=[C]C1CCC(=O)C(Cl)C1 + [OH] (hydroxyl radical)", "enthalpy_of_homolysis_kcal_per_mol": 109.7}
{"bond": "C-Cl", "radicals_formed": "O=C1[CH]CC(C(=O)O)CC1 + [Cl] (chlorine atom)", "enthalpy_of_homolysis_kcal_per_mol": 74.7}
{"bond": "C-H", "radicals_formed": "O=C1[CH]CC(C(=O)O)CC1Cl + [H] (hydrogen atom)", "enthalpy_of_homolysis_kcal_per_mol": 92.0}
{"bond": "C-H", "radicals_formed": "O=C1C[CH]C(C(=O)O)CC1Cl + [H] (hydrogen atom)", "enthalpy_of_homolysis_kcal_per_mol": 99.7}
{"bond": "C-H", "radicals_formed": "O=C(O)[C]1CCC(=O)C(Cl)C1 + [H] (hydrogen atom)", "enthalpy_of_homolysis_kcal_per_mol": 92.0}
{"bond": "O-H", "radicals_formed": "[O]C(=O)C1CCC(=O)C(Cl)C1 + [H] (hydrogen atom)", "enthalpy_of_homolysis_kcal_per_mol": 110.3}
{"bond": "C-H", "radicals_formed": "O=C1CCC(C(=O)O)[CH]C1Cl + [H] (hydrogen atom)", "enthalpy_of_homolysis_kcal_per_mol": 98.7}
{"bond": "C-H", "radicals_formed": "O=C1CCC(C(=O)O)C[C]1Cl + [H] (hydrogen atom)", "enthalpy_of_homolysis_kcal_per_mol": 88.1}

O=C1CCC(C(=O)O)CC1F

{"bond": "C-C", "radicals_formed": "O=C1CC[CH]CC1F + O=[C]O", "enthalpy_of_homolysis_kcal_per_mol": 91.6}
{"bond": "C-O", "radicals_formed": "O=[C]C1CCC(=O)C(F)C1 + [OH] (hydroxyl radical)", "enthalpy_of_homolysis_kcal_per_mol": 109.7}
{"bond": "C-F", "radicals_formed": "O=C1[CH]CC(C(=O)O)CC1 + [F] (fluorine atom)", "enthalpy_of_homolysis_kcal_per_mol": 102.8}
{"bond": "C-H", "radicals_formed": "O=C1[CH]CC(C(=O)O)CC1F + [H] (hydrogen atom)", "enthalpy_of_homolysis_kcal_per_mol": 92.5}
{"bond": "C-H", "radicals_formed": "O=C1C[CH]C(C(=O)O)CC1F + [H] (hydrogen atom)", "enthalpy_of_homolysis_kcal_per_mol": 99.6}
{"bond": "C-H", "radicals_formed": "O=C(O)[C]1CCC(=O)C(F)C1 + [H] (hydrogen atom)", "enthalpy_of_homolysis_kcal_per_mol": 92.0}
{"bond": "O-H", "radicals_formed": "[O]C(=O)C1CCC(=O)C(F)C1 + [H] (hydrogen atom)", "enthalpy_of_homolysis_kcal_per_mol": 110.1}
{"bond": "C-H", "radicals_formed": "O=C1CCC(C(=O)O)[CH]C1F + [H] (hydrogen atom)", "enthalpy_of_homolysis_kcal_per_mol": 100.1}
{"bond": "C-H", "radicals_formed": "O=C1CCC(C(=O)O)C[C]1F + [H] (hydrogen atom)", "enthalpy_of_homolysis_kcal_per_mol": 88.7}

O=C1CCC(C(F)(F)F)CC1

{"bond": "C-C", "radicals_formed": "O=C1CC[CH]CC1 + F[C](F)F", "enthalpy_of_homolysis_kcal_per_mol": 100.1}
{"bond": "C-F", "radicals_formed": "O=C1CCC([C](F)F)CC1 + [F] (fluorine atom)", "enthalpy_of_homolysis_kcal_per_mol": 127.6}
{"bond": "C-H", "radicals_formed": "O=C1[CH]CC(C(F)(F)F)CC1 + [H] (hydrogen atom)", "enthalpy_of_homolysis_kcal_per_mol": 91.5}
{"bond": "C-H", "radicals_formed": "O=C1C[CH]C(C(F)(F)F)CC1 + [H] (hydrogen atom)", "enthalpy_of_homolysis_kcal_per_mol": 99.6}
{"bond": "C-H", "radicals_formed": "O=C1CC[C](C(F)(F)F)CC1 + [H] (hydrogen atom)", "enthalpy_of_homolysis_kcal_per_mol": 100.1}

O=C1CCC(C(F)(F)F)CC1C1CC1

{"bond": "C-C", "radicals_formed": "O=C1CC[CH]CC1C1CC1 + F[C](F)F", "enthalpy_of_homolysis_kcal_per_mol": 100.0}
{"bond": "C-F", "radicals_formed": "O=C1CCC([C](F)F)CC1C1CC1 + [F] (fluorine atom)", "enthalpy_of_homolysis_kcal_per_mol": 127.7}
{"bond": "C-C", "radicals_formed": "O=C1[CH]CC(C(F)(F)F)CC1 + [CH]1CC1", "enthalpy_of_homolysis_kcal_per_mol": 90.0}
{"bond": "C-H", "radicals_formed": "O=C1[CH]CC(C(F)(F)F)CC1C1CC1 + [H] (hydrogen atom)", "enthalpy_of_homolysis_kcal_per_mol": 92.2}
{"bond": "C-H", "radicals_formed": "O=C1C[CH]C(C(F)(F)F)CC1C1CC1 + [H] (hydrogen atom)", "enthalpy_of_homolysis_kcal_per_mol": 99.6}
{"bond": "C-H", "radicals_formed": "O=C1CC[C](C(F)(F)F)CC1C1CC1 + [H] (hydrogen atom)", "enthalpy_of_homolysis_kcal_per_mol": 99.9}
{"bond": "C-H", "radicals_formed": "O=C1CCC(C(F)(F)F)[CH]C1C1CC1 + [H] (hydrogen atom)", "enthalpy_of_homolysis_kcal_per_mol": 99.9}
{"bond": "C-H", "radicals_formed": "O=C1CCC(C(F)(F)F)C[C]1C1CC1 + [H] (hydrogen atom)", "enthalpy_of_homolysis_kcal_per_mol": 85.3}
{"bond": "C-H", "radicals_formed": "O=C1CCC(C(F)(F)F)CC1[C]1CC1 + [H] (hydrogen atom)", "enthalpy_of_homolysis_kcal_per_mol": 106.2}
{"bond": "C-H", "radicals_formed": "O=C1CCC(C(F)(F)F)CC1C1[CH]C1 + [H] (hydrogen atom)", "enthalpy_of_homolysis_kcal_per_mol": 108.8}

O=C1CCC(C(F)(F)F)CC1CO

{"bond": "C-C", "radicals_formed": "O=C1CC[CH]CC1CO + F[C](F)F", "enthalpy_of_homolysis_kcal_per_mol": 99.8}
{"bond": "C-F", "radicals_formed": "O=C1CCC([C](F)F)CC1CO + [F] (fluorine atom)", "enthalpy_of_homolysis_kcal_per_mol": 127.6}
{"bond": "C-C", "radicals_formed": "O=C1[CH]CC(C(F)(F)F)CC1 + [CH2]O", "enthalpy_of_homolysis_kcal_per_mol": 80.3}
{"bond": "C-O", "radicals_formed": "[CH2]C1CC(C(F)(F)F)CCC1=O + [OH] (hydroxyl radical)", "enthalpy_of_homolysis_kcal_per_mol": 96.6}
{"bond": "C-H", "radicals_formed": "O=C1[CH]CC(C(F)(F)F)CC1CO + [H] (hydrogen atom)", "enthalpy_of_homolysis_kcal_per_mol": 91.8}
{"bond": "C-H", "radicals_formed": "O=C1C[CH]C(C(F)(F)F)CC1CO + [H] (hydrogen atom)", "enthalpy_of_homolysis_kcal_per_mol": 99.8}
{"bond": "C-H", "radicals_formed": "O=C1CC[C](C(F)(F)F)CC1CO + [H] (hydrogen atom)", "enthalpy_of_homolysis_kcal_per_mol": 99.9}
{"bond": "C-H", "radicals_formed": "O=C1CCC(C(F)(F)F)[CH]C1CO + [H] (hydrogen atom)", "enthalpy_of_homolysis_kcal_per_mol": 100.1}
{"bond": "C-H", "radicals_formed": "O=C1CCC(C(F)(F)F)C[C]1CO + [H] (hydrogen atom)", "enthalpy_of_homolysis_kcal_per_mol": 90.0}
{"bond": "C-H", "radicals_formed": "O=C1CCC(C(F)(F)F)CC1[CH]O + [H] (hydrogen atom)", "enthalpy_of_homolysis_kcal_per_mol": 95.1}
{"bond": "O-H", "radicals_formed": "[O]CC1CC(C(F)(F)F)CCC1=O + [H] (hydrogen atom)", "enthalpy_of_homolysis_kcal_per_mol": 107.2}

O=C1CCC(C(F)(F)F)CC1Cc1ccccc1

{"bond": "C-C", "radicals_formed": "O=C1CC[CH]CC1Cc1ccccc1 + F[C](F)F", "enthalpy_of_homolysis_kcal_per_mol": 100.1}
{"bond": "C-F", "radicals_formed": "O=C1CCC([C](F)F)CC1Cc1ccccc1 + [F] (fluorine atom)", "enthalpy_of_homolysis_kcal_per_mol": 127.6}
{"bond": "C-C", "radicals_formed": "O=C1[CH]CC(C(F)(F)F)CC1 + [CH2]c1ccccc1 (benzyl radical)", "enthalpy_of_homolysis_kcal_per_mol": 69.9}
{"bond": "C-C", "radicals_formed": "[CH2]C1CC(C(F)(F)F)CCC1=O + [c]1ccccc1 (phenyl radical)", "enthalpy_of_homolysis_kcal_per_mol": 103.8}
{"bond": "C-H", "radicals_formed": "O=C1[CH]CC(C(F)(F)F)CC1Cc1ccccc1 + [H] (hydrogen atom)", "enthalpy_of_homolysis_kcal_per_mol": 91.9}
{"bond": "C-H", "radicals_formed": "O=C1C[CH]C(C(F)(F)F)CC1Cc1ccccc1 + [H] (hydrogen atom)", "enthalpy_of_homolysis_kcal_per_mol": 99.6}
{"bond": "C-H", "radicals_formed": "O=C1CC[C](C(F)(F)F)CC1Cc1ccccc1 + [H] (hydrogen atom)", "enthalpy_of_homolysis_kcal_per_mol": 100.1}
{"bond": "C-H", "radicals_formed": "O=C1CCC(C(F)(F)F)[CH]C1Cc1ccccc1 + [H] (hydrogen atom)", "enthalpy_of_homolysis_kcal_per_mol": 99.9}
{"bond": "C-H", "radicals_formed": "O=C1CCC(C(F)(F)F)C[C]1Cc1ccccc1 + [H] (hydrogen atom)", "enthalpy_of_homolysis_kcal_per_mol": 87.6}
{"bond": "C-H", "radicals_formed": "O=C1CCC(C(F)(F)F)CC1[CH]c1ccccc1 + [H] (hydrogen atom)", "enthalpy_of_homolysis_kcal_per_mol": 89.1}
{"bond": "C-H", "radicals_formed": "O=C1CCC(C(F)(F)F)CC1Cc1[c]cccc1 + [H] (hydrogen atom)", "enthalpy_of_homolysis_kcal_per_mol": 112.3}
{"bond": "C-H", "radicals_formed": "O=C1CCC(C(F)(F)F)CC1Cc1c[c]ccc1 + [H] (hydrogen atom)", "enthalpy_of_homolysis_kcal_per_mol": 112.7}
{"bond": "C-H", "radicals_formed": "O=C1CCC(C(F)(F)F)CC1Cc1cc[c]cc1 + [H] (hydrogen atom)", "enthalpy_of_homolysis_kcal_per_mol": 113.0}